Reaction energies (computed, gas phase, 298.15 K, ±0.5 to 1 kcal/mol)

| reaction | type | heat of reaction (kcal/mol) |
| --- | --- | --- |
| c1ccc(C2CCN(C3CC3)C2)cc1 + [H][H] -> CCCN1CCC(c2ccccc2)C1 | opening of the three-membered ring with hydrogen | -35.2 |
| c1ccc(C2CCN(C3CC3)C2)cc1 + O[N+](=O)[O-] -> O=[N+]([O-])c1cccc(C2CCN(C3CC3)C2)c1 + O | nitration of the aromatic ring with nitric acid | -31.5 |
| c1ccc(C2CCN(C3CC3)C2)cc1 + [H][H] -> CC(C)N1CCC(c2ccccc2)C1 | opening of the three-membered ring with hydrogen | -37.1 |
| c1ccc(C2CCN(C3CC3)C2)cc1 + O[N+](=O)[O-] -> O=[N+]([O-])c1ccc(C2CCN(C3CC3)C2)cc1 + O | nitration of the aromatic ring with nitric acid | -31.5 |
| c1ccc(C2CCN(C3CC3)C2)cc1 + ClCl -> ClC1CC1N1CCC(c2ccccc2)C1 + Cl | chlorination of a saturated carbon | -28.2 |
| c1ccc(C2CCN(C3CC3)C2)cc1 + ClCl -> Clc1ccccc1C1CCN(C2CC2)C1 + Cl | chlorination of the aromatic ring | -29.5 |
| c1ccc(C2CCN(C3CC3)C2)cc1 + ClCl -> Clc1cccc(C2CCN(C3CC3)C2)c1 + Cl | chlorination of the aromatic ring | -30.0 |
| c1ccc(C2CCN(C3CC3)C2)cc1 + ClCl -> ClC1C(c2ccccc2)CCN1C1CC1 + Cl | chlorination of a saturated carbon | -36.7 |
| CS(=O)(=O)CNC(=O)OCC#N + O -> CS(=O)(=O)CNC(=O)O + N#CCO | hydrolysis of the C(=O)-O bond | 2.1 |
| CS(=O)(=O)CNC(=O)OCC#N + C -> CC#N + COC(=O)NCS(C)(=O)=O | exchange of groups with methane | -2.8 |
| CS(=O)(=O)CNC(=O)OCC#N + ClCl -> N#CCOC(=O)NCS(=O)(=O)CCl + Cl | chlorination of a saturated carbon | -20.6 |
| CS(=O)(=O)CNC(=O)OCC#N + ClCl -> CS(=O)(=O)CNC(=O)OC(Cl)C#N + Cl | chlorination of a saturated carbon | -23.8 |
| CS(=O)(=O)CNC(=O)OCC#N + O -> CS(=O)(=O)CN + N#CCOC(=O)O | hydrolysis of the C(=O)-N bond | 8.5 |
| CS(=O)(=O)CNC(=O)OCC#N + C -> C#N + CCOC(=O)NCS(C)(=O)=O | exchange of groups with methane | 2.2 |
| CS(=O)(=O)CNC(=O)OCC#N + O -> CS(=O)(=O)CNC(=O)OCC(N)=O | addition of water to the C≡N bond | -21.5 |
| COC(=O)C=NOC(=O)CCCO + C -> CCC(=O)ON=CC(=O)OC + CCO | exchange of groups with methane | 2.5 |
| COC(=O)C=NOC(=O)CCCO + C -> C=NOC(=O)CCCO + COC(C)=O | exchange of groups with methane | -0.4 |
| COC(=O)C=NOC(=O)CCCO + ClCl -> O=C(C=NOC(=O)CCCO)OCCl + Cl | chlorination of a saturated carbon | -25.7 |
| COC(=O)C=NOC(=O)CCCO + [H][H] -> COC(=O)CNOC(=O)CCCO | hydrogenation of the C=N bond | -25.6 |
| COC(=O)C=NOC(=O)CCCO + ClCl -> COC(=O)C=NOC(=O)C(Cl)CCO + Cl | chlorination of a saturated carbon | -26.3 |
| COC(=O)C=NOC(=O)CCCO -> C=CCC(=O)ON=CC(=O)OC + O | loss of water | 9.8 |
| COC(=O)C=NOC(=O)CCCO -> COC(=O)C=NOC(=O)CCC=O + [H][H] | loss of hydrogen from the alcohol | 16.0 |
| COC(=O)C=NOC(=O)CCCO + O -> CO + O=C(O)C=NOC(=O)CCCO | hydrolysis of the C(=O)-O bond | 2.8 |
| O=C(NCF)OCCO + C -> CCO + COC(=O)NCF | exchange of groups with methane | 4.8 |
| O=C(NCF)OCCO + ClCl -> O=C(NCF)OC(Cl)CO + Cl | chlorination of a saturated carbon | -30.7 |
| O=C(NCF)OCCO + O -> O=C(O)NCF + OCCO | hydrolysis of the C(=O)-O bond | 2.7 |
| O=C(NCF)OCCO + O -> NCF + O=C(O)OCCO | hydrolysis of the C(=O)-N bond | 3.5 |
| O=C(NCF)OCCO -> O=CCOC(=O)NCF + [H][H] | loss of hydrogen from the alcohol | 20.5 |
| O=C(NCF)OCCO -> C=COC(=O)NCF + O | loss of water | 9.5 |
| O=C(NCF)OCCO + ClCl -> O=C(NCF)OCC(O)Cl + Cl | chlorination of a saturated carbon | -34.8 |
| O=C(NCF)OCCO + C -> CCOC(=O)NCF + CO | exchange of groups with methane | 4.9 |
| C=CN(CCO)C(=O)O + BrBr -> O=C(O)N(CCO)C(Br)CBr | addition of bromine to the C=C bond | -25.7 |
| C=CN(CCO)C(=O)O + ClCl -> C=CN(C(=O)O)C(Cl)CO + Cl | chlorination of a saturated carbon | -26.6 |
| C=CN(CCO)C(=O)O + ClCl -> C=CN(CC(O)Cl)C(=O)O + Cl | chlorination of a saturated carbon | -34.5 |
| C=CN(CCO)C(=O)O + O -> CC(O)N(CCO)C(=O)O | addition of water to the C=C bond | -15.6 |
| C=CN(CCO)C(=O)O -> C=CN(C=C)C(=O)O + O | loss of water | 11.3 |
| C=CN(CCO)C(=O)O + Cl -> CC(Cl)N(CCO)C(=O)O | addition of hydrogen chloride to the C=C bond | -14.3 |
| C=CN(CCO)C(=O)O -> C=CN(CC=O)C(=O)O + [H][H] | loss of hydrogen from the alcohol | 19.2 |
| C=CN(CCO)C(=O)O + O -> C=CNCCO + O=C(O)O | hydrolysis of the C(=O)-N bond | 7.4 |
| CN(C)c1ccns1 + ClCl -> CN(C)c1sncc1Cl + Cl | chlorination of the aromatic ring | -25.2 |
| CN(C)c1ccns1 + O[N+](=O)[O-] -> CN(C)c1cc([N+](=O)[O-])ns1 + O | nitration of the aromatic ring with nitric acid | -27.8 |
| CN(C)c1ccns1 + ClCl -> CN(C)c1cc(Cl)ns1 + Cl | chlorination of the aromatic ring | -30.0 |
| CN(C)c1ccns1 + O[N+](=O)[O-] -> CN(C)c1sncc1[N+](=O)[O-] + O | nitration of the aromatic ring with nitric acid | -25.4 |
| CN(C)c1ccns1 + ClCl -> CN(CCl)c1ccns1 + Cl | chlorination of a saturated carbon | -31.4 |
| [N-]=[N+]=CC(F)F + C -> CC=[N+]=[N-] + FCF | exchange of groups with methane | 6.8 |
| [N-]=[N+]=CC(F)F + O -> OCC(F)F + N#N | exchange of diazo nitrogen for water | -59.2 |
| [N-]=[N+]=CC(F)F + ClCl -> [N-]=[N+]=CC(F)(F)Cl + Cl | chlorination of a saturated carbon | -28.0 |
| [N-]=[N+]=CC(F)F + C -> C=[N+]=[N-] + CC(F)F | exchange of groups with methane | -0.9 |
| CN(C)CC=CS + ClCl -> CN(CCl)CC=CS + Cl | chlorination of a saturated carbon | -33.8 |
| CN(C)CC=CS + ClCl -> CN(C)C(Cl)C=CS + Cl | chlorination of a saturated carbon | -33.4 |
| CN(C)CC=CS + [H][H] -> CN(C)CCCS | hydrogenation of the C=C bond | -27.4 |
| CN(C)CC=CS + C -> CC=CS + CN(C)C | exchange of groups with methane | 5.2 |
| CN(C)CC=CS + O -> CN(C)CCC(O)S | addition of water to the C=C bond | -11.4 |
| CN(C)CC=CS + C=CC=C -> CN(C)CC1CC=CCC1S | Diels-Alder reaction with 1,3-butadiene | -38.6 |
| CN(C)CC=CS + Br -> CN(C)CCC(S)Br | addition of hydrogen bromide to the C=C bond | -14.2 |
| CN(C)CC=CS + BrBr -> CN(C)CC(Br)C(S)Br | addition of bromine to the C=C bond | -25.3 |
| CC(=O)CCNC(=O)CCl + ClCl -> CC(=O)C(Cl)CNC(=O)CCl + Cl | chlorination of a saturated carbon | -27.2 |
| CC(=O)CCNC(=O)CCl + C#N -> CC(O)(C#N)CCNC(=O)CCl | addition of hydrogen cyanide to the carbonyl group | -11.0 |
| CC(=O)CCNC(=O)CCl + CO -> COC(C)(O)CCNC(=O)CCl | addition of methanol to the carbonyl group | -6.5 |
| CC(=O)CCNC(=O)CCl + NO -> CC(CCNC(=O)CCl)=NO + O | oxime formation | -10.4 |
| CC(=O)CCNC(=O)CCl + CN -> CN=C(C)CCNC(=O)CCl + O | imine formation with methylamine | 0.2 |
| CC(=O)CCNC(=O)CCl + [H][H] -> CC(O)CCNC(=O)CCl | hydrogenation of the C=O bond | -12.7 |
| CC(=O)CCNC(=O)CCl + O -> CC(=O)CCNC(=O)CO + Cl | exchange of chlorine for hydroxyl | 3.4 |
| CC(=O)CCNC(=O)CCl + ClCl -> CC(=O)CC(Cl)NC(=O)CCl + Cl | chlorination of a saturated carbon | -29.5 |
| NCN1C=CC=CC1 + Br -> NCN1C=CC(Br)CC1 | addition of hydrogen bromide to the C=C bond | -17.5 |
| NCN1C=CC=CC1 + [H][H] -> NCN1CC=CCC1 | hydrogenation of the C=C bond | -21.1 |
| NCN1C=CC=CC1 + O -> NCN1CC=CC(O)C1 | addition of water to the C=C bond | -3.7 |
| NCN1C=CC=CC1 + Br -> NCN1C=CCC(Br)C1 | addition of hydrogen bromide to the C=C bond | -15.3 |
| NCN1C=CC=CC1 + C=C -> NCN1CC2C=CC1CC2 | Diels-Alder reaction with ethylene | -26.9 |
| NCN1C=CC=CC1 + ClCl -> NC(Cl)N1C=CC=CC1 + Cl | chlorination of a saturated carbon | -34.7 |
| NCN1C=CC=CC1 + Cl -> NCN1CC=CC(Cl)C1 | addition of hydrogen chloride to the C=C bond | -7.5 |
| NCN1C=CC=CC1 + BrBr -> NCN1CC=CC(Br)C1Br | addition of bromine to the C=C bond | -28.9 |
| O=C(O)C(Cc1ccncc1)c1ccco1 + C -> CC(=O)O + c1coc(CCc2ccncc2)c1 | exchange of groups with methane | 1.0 |
| O=C(O)C(Cc1ccncc1)c1ccco1 + ClCl -> O=C(O)C(Cc1ccncc1)c1cc(Cl)co1 + Cl | chlorination of the aromatic ring | -25.8 |
| O=C(O)C(Cc1ccncc1)c1ccco1 + ClCl -> O=C(O)C(Cl)(Cc1ccncc1)c1ccco1 + Cl | chlorination of a saturated carbon | -25.4 |
| O=C(O)C(Cc1ccncc1)c1ccco1 + C -> Cc1ccco1 + O=C(O)CCc1ccncc1 | exchange of groups with methane | 1.8 |
| O=C(O)C(Cc1ccncc1)c1ccco1 -> c1coc(CCc2ccncc2)c1 + O=C=O | loss of carbon dioxide | -8.1 |
| O=C(O)C(Cc1ccncc1)c1ccco1 + O[N+](=O)[O-] -> O=C(O)C(Cc1ccnc([N+](=O)[O-])c1)c1ccco1 + O | nitration of the aromatic ring with nitric acid | -29.3 |
| O=C(O)C(Cc1ccncc1)c1ccco1 + ClCl -> O=C(O)C(c1ccco1)C(Cl)c1ccncc1 + Cl | chlorination of a saturated carbon | -26.9 |
| O=C(O)C(Cc1ccncc1)c1ccco1 + ClCl -> O=C(O)C(Cc1ccncc1)c1ccc(Cl)o1 + Cl | chlorination of the aromatic ring | -26.4 |